Electron affinities of radicals (computed, isolated molecules, 298.15 K, ±0.6 kcal/mol)

radical: anion, electron affinity (kcal/mol)
CC(C)OC(=O)[CH]c1ccco1: CC(C)OC(=O)[CH-]c1ccco1, 37.9
CC(C)OC(=O)[CH]c1cccs1: CC(C)OC(=O)[CH-]c1cccs1, 43.4
CC(C)OC(=O)[CH]c1ccncc1: CC(C)OC(=O)[CH-]c1ccncc1, 56.0
CC(CBr)OC(=O)[CH]CC#N: CC(CBr)OC(=O)[CH-]CC#N, 58.8
CC(CBr)OC(=O)C[CH]C#N: CC(CBr)OC(=O)C[CH-]C#N, 44.6
CC(CBr)OC(=O)[CH]c1ccc(Cl)cc1: CC(CBr)OC(=O)[CH-]c1ccc(Cl)cc1, 56.2
CC(CBr)OC(=O)[CH]c1ccc([N+](=O)[O-])cc1: CC(CBr)OC(=O)[CH-]c1ccc([N+](=O)[O-])cc1, 69.3
CC([CH]C(=O)O)OC(=O)CC1CC1: CC([CH-]C(=O)O)OC(=O)CC1CC1, 52.1
CC(CC([O])=O)OC(=O)CC1CC1: CC(CC(=O)[O-])OC(=O)CC1CC1, 83.1
CC(CC(=O)O)OC(=O)[CH]C1CC1: CC(CC(=O)O)OC(=O)[CH-]C1CC1, 39.1
CC([CH]C(=O)O)OC(=O)CN(C)C: CC([CH-]C(=O)O)OC(=O)CN(C)C, 53.0
CC(CC([O])=O)OC(=O)CN(C)C: CC(CC(=O)[O-])OC(=O)CN(C)C, 84.3
CC(CC(=O)O)OC(=O)[CH]N(C)C: CC(CC(=O)O)OC(=O)[CH-]N(C)C, 30.4
CC(CC(F)(F)F)OC(=O)[CH]c1ccc(Cl)cc1: CC(CC(F)(F)F)OC(=O)[CH-]c1ccc(Cl)cc1, 57.8
CC([CH]C(N)=O)OC(=O)CCC(=O)O: CC([CH-]C(N)=O)OC(=O)CCC(=O)O, 57.0
CC(CC(N)=O)OC(=O)[CH]CC(=O)O: CC(CC(N)=O)OC(=O)[CH-]CC(=O)O, 56.4
CC(CC(N)=O)OC(=O)C[CH]C(=O)O: CC(CC(N)=O)OC(=O)C[CH-]C(=O)O, 53.2
CC(CC(N)=O)OC(=O)CCC([O])=O: CC(CC(N)=O)OC(=O)CCC(=O)[O-], 99.4
CC(CC1CC1)OC(=O)[CH]P(C)C: CC(CC1CC1)OC(=O)[CH-]P(C)C, 48.1
CC(CC1CCC1)OC(=O)[CH]B(O)O: CC(CC1CCC1)OC(=O)[CH-]B(O)O, 58.1
CC(CC1CCC1)OC(=O)CB([O])O: CC(CC1CCC1)OC(=O)CB([O-])O, 72.9